Heats of reaction (calculated, isolated molecules, 298.15 K, ±0.6 to 1.1 kcal/mol)

reaction	heat of reaction (kcal/mol)	Gibbs energy of reaction (kcal/mol)
CSc1cnsn1 + chlorine, ClCl = ClCSc1cnsn1 + hydrogen chloride, Cl	-25.0	-24.3
CSc1cnsn1 + nitric acid, O[N+](=O)[O-] = CSc1nsnc1[N+](=O)[O-] + water, O	-22.9	-21.1
CSc1cnsn1 + chlorine, ClCl = CSc1nsnc1Cl + hydrogen chloride, Cl	-27.9	-27.3
CSc1cnsn1 + hydrogen peroxide, OO = CS(=O)c1cnsn1 + water, O	-46.2	-44.8
C#Cc1cccc(NC(=O)COC(C)=O)c1 + water, O = C#Cc1cccc(N)c1 + CC(=O)OCC(=O)O	3.3	0.9
C#Cc1cccc(NC(=O)COC(C)=O)c1 + nitric acid, O[N+](=O)[O-] = C#Cc1cc(NC(=O)COC(C)=O)ccc1[N+](=O)[O-] + water, O	-25.9	-24.3
C#Cc1cccc(NC(=O)COC(C)=O)c1 + methane, C = C#Cc1cccc(NC(=O)COC=O)c1 + ethane, CC	10.3	9.3
C#Cc1cccc(NC(=O)COC(C)=O)c1 + hydrogen, [H][H] = C=Cc1cccc(NC(=O)COC(C)=O)c1	-41.2	-32.5
Cc1ccc(C=CC(=O)OCC2CO2)cc1 + chlorine, ClCl = Cc1ccc(C=CC(=O)OCC2(Cl)CO2)cc1 + hydrogen chloride, Cl	-31.3	-30.1
Cc1ccc(C=CC(=O)OCC2CO2)cc1 + 1,3-butadiene, C=CC=C = Cc1ccc(C2CC=CCC2C(=O)OCC2CO2)cc1	-37.4	-22.0
Cc1ccc(C=CC(=O)OCC2CO2)cc1 + chlorine, ClCl = Cc1ccc(C=CC(=O)OCC2CO2)c(Cl)c1 + hydrogen chloride, Cl	-28.2	-27.5
Cc1ccc(C=CC(=O)OCC2CO2)cc1 + water, O = Cc1ccc(C(O)CC(=O)OCC2CO2)cc1	-7.7	4.6
Nc1cncc(NC(=O)c2ccc3oncc3c2)c1 + water, O = Nc1cncc(N)c1 + O=C(O)c1ccc2oncc2c1	1.4	-0.4
Nc1cncc(NC(=O)c2ccc3oncc3c2)c1 + methane, C = Cc1ccc2oncc2c1 + Nc1cncc(NC=O)c1	8.2	4.7
Nc1cncc(NC(=O)c2ccc3oncc3c2)c1 + nitric acid, O[N+](=O)[O-] = Nc1cncc(NC(=O)c2ccc3oncc3c2[N+](=O)[O-])c1 + water, O	-22.0	-20.2
Nc1cncc(NC(=O)c2ccc3oncc3c2)c1 + chlorine, ClCl = Nc1cncc(NC(=O)c2cc(Cl)c3oncc3c2)c1 + hydrogen chloride, Cl	-26.3	-25.7
C=CCOC(C=C)C(F)(F)F + 1,3-butadiene, C=CC=C = C=CCOC(C1CC=CCC1)C(F)(F)F	-40.1	-24.9
C=CCOC(C=C)C(F)(F)F + chlorine, ClCl = C=CC(Cl)OC(C=C)C(F)(F)F + hydrogen chloride, Cl	-33.0	-32.3
C=CCOC(C=C)C(F)(F)F + water, O = C=CCOC(C(C)O)C(F)(F)F	-12.7	-1.4
C=CCOC(C=C)C(F)(F)F + hydrogen, [H][H] = C=CC(OCCC)C(F)(F)F	-31.5	-23.3
CC(=O)NCC(O)CO = C=C(O)CNC(C)=O + water, O	6.9	-4.9
CC(=O)NCC(O)CO + chlorine, ClCl = CC(=O)NC(Cl)C(O)CO + hydrogen chloride, Cl	-27.0	-26.8
CC(=O)NCC(O)CO = CC(=O)NCC=CO + water, O	7.7	-3.9
CC(=O)NCC(O)CO = CC(=O)NCC(O)C=O + hydrogen, [H][H]	20.1	10.5